Bond dissociation enthalpy by substituent (computed, gas phase, 298.15 K, machine-learned potential, ±2 kJ/mol)

substituent: molecule, product, bond dissociation enthalpy (kJ/mol)
vinyl: C=CCCc1cccc(SC)c1, [CH2]C=C + [CH2]c1cccc(SC)c1, 262.2
phenyl: CSc1cccc(CCc2ccccc2)c1, [CH2]c1cccc(SC)c1 + [CH2]c1ccccc1, 282.6
dimethylamino: CSc1cccc(CCN(C)C)c1, [CH2]c1cccc(SC)c1 + [CH2]N(C)C, 287.9
cyano: CSc1cccc(CCC#N)c1, [CH2]c1cccc(SC)c1 + [CH2]C#N, 297.3
formyl: CSc1cccc(CCC=O)c1, [CH2]c1cccc(SC)c1 + [CH2]C=O, 298.1
acetamido: CSc1cccc(CCNC(C)=O)c1, [CH2]c1cccc(SC)c1 + [CH2]NC(C)=O, 305.7
ethyl: CCCCc1cccc(SC)c1, [CH2]CC + [CH2]c1cccc(SC)c1, 319.5
chloro: CSc1cccc(CCCl)c1, [CH2]c1cccc(SC)c1 + [CH2]Cl, 320.8
aminomethyl: CSc1cccc(CCCN)c1, [CH2]c1cccc(SC)c1 + [CH2]CN, 323.1
bromo: CSc1cccc(CCBr)c1, [CH2]c1cccc(SC)c1 + [CH2]Br, 326.0
hydroxymethyl: CSc1cccc(CCCO)c1, [CH2]c1cccc(SC)c1 + [CH2]CO, 327.4
fluoro: CSc1cccc(CCF)c1, [CH2]c1cccc(SC)c1 + [CH2]F, 334.0

tert-butyl: CC(C)(C)c1ccc(CF)cc1, CC(C)(C)c1c[c]c(CF)cc1 + [H], 469.6
2-hydroxyethyl: OCCc1ccc(CF)cc1, OCCc1c[c]c(CF)cc1 + [H], 470.7
H: fluoromethylbenzene (FCc1ccccc1), FCc1[c]cccc1 + [H], 470.7
carbamoyl: NC(=O)c1ccc(CF)cc1, NC(=O)c1c[c]c(CF)cc1 + [H], 471.7
acetoxy: CC(=O)Oc1ccc(CF)cc1, CC(=O)Oc1c[c]c(CF)cc1 + [H], 471.9
trifluoromethyl: FCc1ccc(C(F)(F)F)cc1, FCc1[c]cc(C(F)(F)F)cc1 + [H], 473.6
nitro: O=[N+]([O-])c1ccc(CF)cc1, O=[N+]([O-])c1c[c]c(CF)cc1 + [H], 474.4

formyl: NCCCCCC=O, [CH2]CCCN + [CH2]C=O, 345.7
acetamido: CC(=O)NCCCCCN, [CH2]NC(C)=O + [CH2]CCCN, 348.9
methoxycarbonyl: COC(=O)CCCCCN, [CH2]C(=O)OC + [CH2]CCCN, 360.6
carboxy: NCCCCCC(=O)O, [CH2]CCCN + [CH2]C(=O)O, 360.8
isopropyl: CC(C)CCCCCN, [CH2]C(C)C + [CH2]CCCN, 371.3
benzyl: NCCCCCCc1ccccc1, [CH2]CCCN + [CH2]Cc1ccccc1, 373.9
bromo: NCCCCCBr, [CH2]CCCN + [CH2]Br, 375.9
nitro: NCCCCC[N+](=O)[O-], [CH2]CCCN + [CH2][N+](=O)[O-], 381.3
hydroxymethyl: NCCCCCCO, [CH2]CCCN + [CH2]CO, 382.8
fluoro: NCCCCCF, [CH2]CCCN + [CH2]F, 384.6
methylsulfonyl: CS(=O)(=O)CCCCCN, [CH2]S(C)(=O)=O + [CH2]CCCN, 389.3
trifluoromethyl: NCCCCCC(F)(F)F, [CH2]CCCN + [CH2]C(F)(F)F, 389.4